**Enthalpies of homolysis of CC(=O)Nc1ccc2ccc(C(N)=O)nc2c1 (computed, isolated molecules, 298.15 K, from a machine-learned potential, ±0.03 eV)**

| bond | radicals formed | enthalpy of homolysis (eV) |
| --- | --- | --- |
| C-N | C[C]=O + [NH]c1ccc2ccc(C(N)=O)nc2c1 | 3.588 |
| C-C | [CH3] + NC(=O)c1ccc2ccc(N[C]=O)cc2n1 | 3.825 |
| N-H | CC(=O)[N]c1ccc2ccc(C(N)=O)nc2c1 + [H] | 4.182 |
| C-H | [CH2]C(=O)Nc1ccc2ccc(C(N)=O)nc2c1 + [H] | 4.244 |
| C-C | CC(=O)Nc1ccc2cc[c]nc2c1 + N[C]=O | 4.284 |
| C-N | CC(=O)Nc1ccc2ccc([C]=O)nc2c1 + [NH2] | 4.537 |
| C-N | CC([NH])=O + NC(=O)c1ccc2cc[c]cc2n1 | 4.775 |
| C-H | CC(=O)Nc1ccc2[c]cc(C(N)=O)nc2c1 + [H] | 4.878 |
| C-H | CC(=O)Nc1[c]cc2ccc(C(N)=O)nc2c1 + [H] | 4.905 |
| C-H | CC(=O)Nc1c[c]c2ccc(C(N)=O)nc2c1 + [H] | 4.909 |
| C-H | CC(=O)Nc1[c]c2nc(C(N)=O)ccc2cc1 + [H] | 5.004 |
| C-H | CC(=O)Nc1ccc2c[c]c(C(N)=O)nc2c1 + [H] | 5.022 |
| N-H | CC(=O)Nc1ccc2ccc(C([NH])=O)nc2c1 + [H] | 5.029 |